Computed deprotonation enthalpies of N#CCCC(=O)CO (isolated molecules, 298.15 K, machine-learned potential, ±0.02 eV)

ion formed	atom	deprotonation enthalpy (eV)
N#CC[CH-]C(=O)CO	C	14.943
N#CCCC(=O)[CH-]O	C	15.132
N#CCCC(=O)C[O-]	O	15.456
N#C[CH-]CC(=O)CO	C	15.576